Computed bonds broken and formed (gas phase, 298.15 K, bond dissociation enthalpies in kJ/mol, machine-learned potential, ±2 kJ/mol):

NC=CC(O)c1cccs1 + chlorine, ClCl → NC=CC(O)Cl + 2-chlorothiophene, Clc1cccs1; broken C-C in NC=CC(O)c1cccs1 369.6, Cl-Cl in chlorine, ClCl 242.0; formed C-Cl in NC=CC(O)Cl 283.3, C-Cl in 2-chlorothiophene, Clc1cccs1 409.4; ΔH 611.6 - 692.7 = -81.1 kJ/mol